Vibrations, calculated (gas phase, harmonic)

COC(=O)CSc1nnc(C#Cc2cc(F)nc(OC)c2)o1, C13H10FN3O4S

Harmonic vibrations (cm^-1): 8, 17, 19, 29, 45, 74, 96, 99, 133, 138, 157, 172, 180, 208, 218, 223, 227, 237, 260, 289, 339, 349, 403, 423, 440, 448, 497, 529, 559, 565, 582, 642, 661, 679, 688, 693, 699, 717, 743, 797, 853, 874, 904, 920, 952, 982, 997, 1008, 1034, 1038, 1054, 1098, 1144, 1185, 1186, 1198, 1211, 1219, 1223, 1230, 1241, 1300, 1340, 1345, 1415, 1434, 1438, 1478, 1479, 1497, 1497, 1507, 1507, 1509, 1515, 1587, 1602, 1666, 1816, 2304, 3061, 3069, 3082, 3142, 3149, 3154, 3177, 3186, 3234, 3242
Zero-point energy: 583.6 kJ/mol
Entropy at 298.15 K (vibrations below 60 cm^-1 counted as 60): 634.4 J/(mol K)
Rotational constants (GHz): 0.729, 0.069, 0.065

C#CC/C=C/OCC1CCC1, C10H14O

Harmonic vibrations (cm^-1): 42, 48, 72, 126, 128, 172, 203, 235, 314, 323, 331, 338, 504, 556, 638, 642, 654, 735, 777, 777, 785, 886, 908, 912, 940, 947, 957, 974, 982, 998, 1068, 1126, 1129, 1159, 1207, 1239, 1242, 1252, 1256, 1262, 1272, 1277, 1307, 1319, 1346, 1378, 1397, 1417, 1484, 1484, 1492, 1511, 1521, 1714, 2177, 2995, 3031, 3039, 3056, 3060, 3065, 3069, 3073, 3118, 3128, 3139, 3201, 3208, 3464
Zero-point energy: 565.8 kJ/mol
Entropy at 298.15 K (vibrations below 60 cm^-1 counted as 60): 448.8 J/(mol K)
Rotational constants (GHz): 3.376, 0.392, 0.373